## Electron affinities of radicals (calculated, isolated molecules, 298.15 K, ±1.9 kJ/mol)

{"radical": "[CH2]C(=O)N=C[N+](=O)[O-]", "anion": "[CH2-]C(=O)N=C[N+](=O)[O-]", "electron_affinity_kj_per_mol": 282}
{"radical": "O=C([C]1CC1)c1ccncc1", "anion": "O=C(c1ccncc1)[C-]1CC1", "electron_affinity_kj_per_mol": 217}
{"radical": "O=C([CH]O)C(O)CCl", "anion": "O=C([CH-]O)C(O)CCl", "electron_affinity_kj_per_mol": 203}
{"radical": "[O]CC(=O)C(O)CCl", "anion": "O=C(C[O-])C(O)CCl", "electron_affinity_kj_per_mol": 277}
{"radical": "[O]C(CCl)C(=O)CO", "anion": "O=C(CO)C([O-])CCl", "electron_affinity_kj_per_mol": 318}